Enthalpies of isomers (calculated, isolated molecules, 298.15 K, machine-learned potential, ±1.7 kJ/mol):

C19H35FO2S:

isomer: ΔH relative to the lowest isomer listed (kJ/mol)
- CCO[C@@H]1C[C@@H](C(C)(C)CF)S[C@H]2[C@H](C)CCC[C@@H]2[C@@]1(C)OC: 0.0
- CCO[C@@H]1C[C@H](C(C)(C)CF)S[C@@H]2[C@H](C)CCC[C@@H]2[C@]1(C)OC: 0.5
- CCO[C@@H]1C[C@@H](C(C)(C)CF)S[C@@H]2[C@H](C)CCC[C@@H]2[C@]1(C)OC: 9.2
- CCO[C@@H]1C[C@@H](C(C)(C)CF)S[C@H]2[C@H](C)CCC[C@H]2[C@@]1(C)OC: 9.9

C8H14O3:

- CC(C)CC(=O)C(=O)CCO: 0.0
- CCCC(=O)C(=O)CCOC: 51.8
- COC/C=C/OCCC(C)=O: 128.8
- C=C[C@@H](CCO)O/C=C\CO: 156.9
- C=C[C@@H](OC)O/C=C\CCO: 180.5